## Computed enthalpies of homolysis (gas phase, 298.15 K, some bonds left out, machine-learned potential, ±2 kJ/mol)

### Cc1ccc(CC(Br)N=O)cc1

bond	radicals formed	enthalpy of homolysis (kJ/mol)
C-N	Cc1ccc(C[CH]Br)cc1 + [N]=O	158
C-Br	Cc1ccc(C[CH]N=O)cc1 + bromine atom ([Br])	162
C-C	[CH2]c1ccc(C)cc1 + O=N[CH]Br	207
C-H	Cc1ccc(C[C](Br)N=O)cc1 + hydrogen atom ([H])	290
C-H	Cc1ccc([CH]C(Br)N=O)cc1 + hydrogen atom ([H])	363
C-H	[CH2]c1ccc(CC(Br)N=O)cc1 + hydrogen atom ([H])	375
C-C	Cc1cc[c]cc1 + [CH2]C(Br)N=O	425
C-C	methyl radical ([CH3]) + O=NC(Br)Cc1cc[c]cc1	434
C-H	Cc1c[c]c(CC(Br)N=O)cc1 + hydrogen atom ([H])	471
C-H	Cc1[c]cc(CC(Br)N=O)cc1 + hydrogen atom ([H])	472

### COC(=O)c1ccc(S(C)(=O)=O)nn1

bond	radicals formed	enthalpy of homolysis (kJ/mol)
C-S	COC(=O)c1ccc([S](=O)=O)nn1 + methyl radical ([CH3])	312
C-S	COC(=O)c1cc[c]nn1 + C[S](=O)=O	320
C-O	methyl radical ([CH3]) + CS(=O)(=O)c1ccc(C([O])=O)nn1	376
C-H	[CH2]OC(=O)c1ccc(S(C)(=O)=O)nn1 + hydrogen atom ([H])	417
C-C	CO[C]=O + CS(=O)(=O)c1cc[c]nn1	423
C-O	methoxy radical (C[O]) + CS(=O)(=O)c1ccc([C]=O)nn1	426
C-H	[CH2]S(=O)(=O)c1ccc(C(=O)OC)nn1 + hydrogen atom ([H])	439
C-H	COC(=O)c1[c]cc(S(C)(=O)=O)nn1 + hydrogen atom ([H])	478
C-H	COC(=O)c1c[c]c(S(C)(=O)=O)nn1 + hydrogen atom ([H])	479

### CC(=O)NC1(S)CCOC(C)C1N

bond	radicals formed	enthalpy of homolysis (kJ/mol)
C-S	CC(=O)N[C]1CCOC(C)C1N + sulfanyl radical ([SH])	288
S-H	CC(=O)NC1([S])CCOC(C)C1N + hydrogen atom ([H])	365
C-N	CC(=O)NC1(S)[CH]C(C)OCC1 + amino radical ([NH2])	371
C-C	methyl radical ([CH3]) + CC1OCCC(S)(N[C]=O)C1N	371
C-C	CC(=O)NC1(S)CCO[CH]C1N + methyl radical ([CH3])	372
C-N	CC([NH])=O + CC1OCC[C](S)C1N	378
C-H	CC(=O)NC1(S)CCOC(C)[C]1N + hydrogen atom ([H])	391
C-N	acetyl radical (C[C]=O) + CC1OCCC([NH])(S)C1N	391
C-H	C[C]1OCCC(S)(NC(C)=O)C1N + hydrogen atom ([H])	398
C-H	CC(=O)NC1(S)C[CH]OC(C)C1N + hydrogen atom ([H])	404
C-H	CC(=O)NC1(S)[CH]COC(C)C1N + hydrogen atom ([H])	413
C-H	[CH2]C(=O)NC1(S)CCOC(C)C1N + hydrogen atom ([H])	421
C-H	[CH2]C1OCCC(S)(NC(C)=O)C1N + hydrogen atom ([H])	428
N-H	CC(=O)NC1(S)CCOC(C)C1[NH] + hydrogen atom ([H])	429
N-H	CC(=O)[N]C1(S)CCOC(C)C1N + hydrogen atom ([H])	445

### CC(=O)CC(=O)C=CC(F)F

bond	radicals formed	enthalpy of homolysis (kJ/mol)
C-C	acetyl radical (C[C]=O) + [CH2]C(=O)C=CC(F)F	320
C-C	[CH2]C(C)=O + O=[C]C=CC(F)F	328
C-H	CC(=O)CC(=O)C=C[C](F)F + hydrogen atom ([H])	354
C-C	methyl radical ([CH3]) + O=[C]CC(=O)C=CC(F)F	361
C-H	CC(=O)[CH]C(=O)C=CC(F)F + hydrogen atom ([H])	384
C-C	CC(=O)C[C]=O + [CH]=CC(F)F	402
C-H	[CH2]C(=O)CC(=O)C=CC(F)F + hydrogen atom ([H])	402
C-F	CC(=O)CC(=O)C=C[CH]F + fluorine atom ([F])	419
C-C	[CH]=CC(=O)CC(C)=O + F[CH]F	432
C-H	CC(=O)CC(=O)[C]=CC(F)F + hydrogen atom ([H])	463
C-H	CC(=O)CC(=O)C=[C]C(F)F + hydrogen atom ([H])	470

### C=C(C)c1ccc(Cc2ccccc2)[nH]1

bond	radicals formed	enthalpy of homolysis (kJ/mol)
C-H	C=C(C)c1ccc([CH]c2ccccc2)[nH]1 + hydrogen atom ([H])	329
N-H	C=C(C)C1=CC=C(Cc2ccccc2)[N]1 + hydrogen atom ([H])	363
C-C	[CH2]c1ccc(C(=C)C)[nH]1 + phenyl radical ([c]1ccccc1)	364
C-H	[CH2]C(=C)c1ccc(Cc2ccccc2)[nH]1 + hydrogen atom ([H])	376
C-C	C=[C]c1ccc(Cc2ccccc2)[nH]1 + methyl radical ([CH3])	397
C-C	C=C(C)c1cc[c][nH]1 + benzyl radical ([CH2]c1ccccc1)	415
C-H	[CH]=C(C)c1ccc(Cc2ccccc2)[nH]1 + hydrogen atom ([H])	467
C-H	C=C(C)c1ccc(Cc2c[c]ccc2)[nH]1 + hydrogen atom ([H])	471
C-H	C=C(C)c1ccc(Cc2[c]cccc2)[nH]1 + hydrogen atom ([H])	471
C-H	C=C(C)c1ccc(Cc2cc[c]cc2)[nH]1 + hydrogen atom ([H])	472
C-H	C=C(C)c1[c]cc(Cc2ccccc2)[nH]1 + hydrogen atom ([H])	497
C-H	C=C(C)c1c[c]c(Cc2ccccc2)[nH]1 + hydrogen atom ([H])	499
C-C	C=[C]C + [c]1ccc(Cc2ccccc2)[nH]1	515

### Sc1csc(S)n1

bond	radicals formed	enthalpy of homolysis (kJ/mol)
S-H	[S]c1nc(S)cs1 + hydrogen atom ([H])	326
S-H	[S]c1csc(S)n1 + hydrogen atom ([H])	332
C-S	sulfanyl radical ([SH]) + Sc1n[c]cs1	374

### COP(=O)(COC(C)=O)OC

bond	radicals formed	enthalpy of homolysis (kJ/mol)
C-O	[CH2]P(=O)(OC)OC + CC([O])=O	354
C-P	CO[P](=O)OC + [CH2]OC(C)=O	363
C-O	methyl radical ([CH3]) + COP([O])(=O)COC(C)=O	386
C-H	COP(=O)([CH]OC(C)=O)OC + hydrogen atom ([H])	404
C-C	COP(=O)(CO[C]=O)OC + methyl radical ([CH3])	404
C-O	COP(=O)(C[O])OC + acetyl radical (C[C]=O)	412
C-H	[CH2]OP(=O)(COC(C)=O)OC + hydrogen atom ([H])	417
C-H	[CH2]C(=O)OCP(=O)(OC)OC + hydrogen atom ([H])	418
O-P	methoxy radical (C[O]) + CO[P](=O)COC(C)=O	463